Proton affinities of Nc1cccs1 (calculated, gas phase, 298.15 K, ±0.4 kcal/mol)

{"ion_formed": "[NH3+]c1cccs1", "atom": "N", "proton_affinity_kcal_per_mol": 205.9}